## Conformers of COC[C@H]1CC[C@@H](S(C)(=O)=O)CC1 (computed, isolated molecules, atoms numbered as in the SMILES, hydrogens last, ±0.1 kcal/mol)

conformer: shape, ΔE (kcal/mol)
1: C1-O2-C3-C4 179°; O2-C3-C4-C5 60°; C6-C7-S8-C9 -61°; C3 on C4 axial; S8 on C7 equatorial, 0.00
2: C1-O2-C3-C4 -180°; O2-C3-C4-C5 -64°; C6-C7-S8-C9 64°; C3 on C4 axial; S8 on C7 equatorial, 0.64
3: C1-O2-C3-C4 70°; O2-C3-C4-C5 53°; C6-C7-S8-C9 -62°; C3 on C4 axial; S8 on C7 equatorial, 1.38
4: C1-O2-C3-C4 -69°; O2-C3-C4-C5 -175°; C6-C7-S8-C9 66°; C3 on C4 axial; S8 on C7 equatorial, 1.55
5: C1-O2-C3-C4 179°; O2-C3-C4-C5 64°; C6-C7-S8-C9 -58°, 3.56